## Electron affinities of radicals (computed, gas phase, 298.15 K, ±2 kJ/mol)

radical: anion | electron affinity (kJ/mol)
- COC(=O)[C](C)Cc1ccccc1: COC(=O)[C-](C)Cc1ccccc1 | 154
- COC(=O)[CH]C(C)C(=O)OC: COC(=O)[CH-]C(C)C(=O)OC | 183
- COC(=O)C[C](C)C(=O)OC: COC(=O)C[C-](C)C(=O)OC | 159
- COC(=O)[CH]C(C)C(C)(C)C: COC(=O)[CH-]C(C)C(C)(C)C | 163
- COC(=O)[CH]C(C)C(C)C: COC(=O)[CH-]C(C)C(C)C | 163